Electron affinities of radicals, computed (gas phase, 298.15 K, ±0.4 kcal/mol):

radical	anion	electron affinity (kcal/mol)
N[C]1CC1=O	N[C-]1CC1=O	30.1
[NH]CC1CC1=O	[NH-]CC1CC1=O	30.5
NC[C]1CC1=O	NC[C-]1CC1=O	46.2
[NH]C(=O)C1CC1=O	[NH-]C(=O)C1CC1=O	75.0